Proton affinities of CCc1cccc2ccc(CN)cc12, computed (isolated molecules, 298.15 K, from a machine-learned potential, ±0.6 kcal/mol)

ion formed: atom | proton affinity (kcal/mol)
- CCc1cccc2ccc(C[NH3+])cc12: N | 222.7